# Tautomers (calculated, gas phase, 298.15 K, ±2 kJ/mol)

| tautomer A | tautomer B | ΔH (A to B) (kJ/mol) | ΔG (A to B) (kJ/mol) | B at equilibrium (%) |
| --- | --- | --- | --- | --- |
| C=C(O)OC1COC(C2CC2)C1 | CC(=O)OC1COC(C2CC2)C1 | -109 | -112 | >99 |
| Fc1nccc(=S)[nH]1 | Fc1nccc(S)n1 | -15 | -16 | >99 |
| Fc1nc(=S)cc[nH]1 | Fc1nccc(S)n1 | -53 | -53 | >99 |
| CP(C)C=C(O)SCP(C)C | CP(C)CSC(=O)CP(C)C | -77 | -76 | >99 |
| C=C(C)C1=NC=CCC1=S | C=C(C)c1ncccc1S | -115 | -115 | >99 |
| COC(O)=CC(O)CC(C)C | COC(=O)CC(O)CC(C)C | -123 | -122 | >99 |
| NCc1ccc2c(c1)NCC2=O | NCc1ccc2c(O)c[nH]c2c1 | 17 | 12 | <1 |
| NCc1ccc2c(c1)=NCC=2O | NCc1ccc2c(O)c[nH]c2c1 | -83 | -88 | >99 |
| O=c1nns[nH]1 | Oc1nnsn1 | -39 | -37 | >99 |
| C=C(O)CC(O)(C#N)[Si](C)(C)C | CC(=O)CC(O)(C#N)[Si](C)(C)C | -51 | -53 | >99 |
| CC(O)=CC(O)(C#N)[Si](C)(C)C | CC(=O)CC(O)(C#N)[Si](C)(C)C | -39 | -42 | >99 |